**Bonds broken and formed (calculated, gas phase, 298.15 K, bond dissociation enthalpies in kJ/mol, ±2 kJ/mol)**

CCC(Br)CCO + chloromethane (CCl) → 1-propanol (CCCO) + CCC(Cl)Br: ΔH 14.3 kJ/mol
  broken: C-C in CCC(Br)CCO 377.2, C-Cl in chloromethane (CCl) 349.7
  formed: C-C in 1-propanol (CCCO) 375.3, C-Cl in CCC(Cl)Br 337.3

C=CC1CNC(C)C1 + bromine (BrBr) → C=CBr + CC1CC(Br)CN1: ΔH -19.2 kJ/mol
  broken: C-C in C=CC1CNC(C)C1 410.5, Br-Br in bromine (BrBr) 192.5
  formed: C-Br in C=CBr 333.9, C-Br in CC1CC(Br)CN1 288.3

O=C(NCS)NCCO + hydrogen peroxide (OO) → O=C(NCS)NCC(O)O + water (O): ΔH -302.1 kJ/mol
  broken: C-H in O=C(NCS)NCCO 395.4, O-O in hydrogen peroxide (OO) 209.5
  formed: C-O in O=C(NCS)NCC(O)O 410.6, H-O in water (O) 496.4

CS(=O)(=O)CC=CCS + ammonia (N) → NC=CCS + dimethyl sulfone (CS(C)(=O)=O): ΔH 21.0 kJ/mol
  broken: C-C in CS(=O)(=O)CC=CCS 440.8, N-H in ammonia (N) 448.6
  formed: C-N in NC=CCS 430.7, C-H in dimethyl sulfone (CS(C)(=O)=O) 437.7